Conformers, calculated (gas phase, atoms numbered as in the SMILES, hydrogens last, machine-learned potential, ±0.1 kcal/mol)

**N#CCCC=C=CC1CCC1**

conformer: shape, relative energy (kcal/mol)
1: C2-C3-C4-C5 70°; C3-C4-C5-C6 1°; C6-C7-C8-C9 -1°, 0.00
2: C2-C3-C4-C5 -67°; C3-C4-C5-C6 106°; C6-C7-C8-C9 85°, 0.92
3: C2-C3-C4-C5 -180°; C3-C4-C5-C6 2°; C6-C7-C8-C9 3°, 1.07
4: C2-C3-C4-C5 179°; C3-C4-C5-C6 2°; C6-C7-C8-C9 128°, 1.09
5: C2-C3-C4-C5 65°; C3-C4-C5-C6 3°; C6-C7-C8-C9 128°, 1.44

**O=C(O)C1=C[C@@H]1CCl**

1: O1-C2-O3-H9 0°; O1-C2-C4-C5 178°; C5-C6-C7-Cl8 84°, 0.00
2: O1-C2-O3-H9 0°; O1-C2-C4-C5 -2°; C5-C6-C7-Cl8 85°, 0.23
3: O1-C2-O3-H9 1°; O1-C2-C4-C5 -9°; C5-C6-C7-Cl8 -30°, 0.70
4: O1-C2-O3-H9 178°; O1-C2-C4-C5 -17°; C5-C6-C7-Cl8 -135°, 1.14
5: O1-C2-O3-H9 0°; O1-C2-C4-C5 -169°; C5-C6-C7-Cl8 -147°, 1.20

**O=[N+]([O-])C1=CCC[C@@H]1S**

1: O1-N2-C4-C5 -4°; C7-C8-S9-H16 -175°, 0.00
2: O1-N2-C4-C5 8°; C7-C8-S9-H16 -53°, 1.23
3: O1-N2-C4-C5 -173°; C7-C8-S9-H16 77°, 2.01

**N#C[C@H]1CC[C@@H]([C@@H](CO)N[C@@]23CCCC[C@@H]2CNC3)CC1**

1: C5-C6-C7-C8 68°; C6-C7-C8-O9 -173°; C7-C8-O9-H31 -177°; C6-C7-N10-C11 101°; C7-N10-C11-C12 -180°; C2 on C3 axial; C7 on C6 equatorial; N10 on C11 axial; C19 on C11 equatorial; C17 on C16 axial, 0.00
2: C5-C6-C7-C8 -70°; C6-C7-C8-O9 78°; C7-C8-O9-H31 167°; C6-C7-N10-C11 137°; C7-N10-C11-C12 56°; C2 on C3 axial; C7 on C6 equatorial; N10 on C11 axial; C19 on C11 equatorial; C17 on C16 axial; hydrogen bond N10-H···O9 2.27 Å, 0.70
3: C5-C6-C7-C8 166°; C6-C7-C8-O9 62°; C7-C8-O9-H31 68°; C6-C7-N10-C11 171°; C7-N10-C11-C12 84°; C2 on C3 axial; C7 on C6 equatorial; N10 on C11 axial; C19 on C11 equatorial; C17 on C16 axial, 1.73
4: C5-C6-C7-C8 -172°; C6-C7-C8-O9 -174°; C7-C8-O9-H31 -30°; C6-C7-N10-C11 -62°; C7-N10-C11-C12 146°; C2 on C3 axial; C7 on C6 equatorial; N10 on C11 axial; C19 on C11 equatorial; C17 on C16 axial; hydrogen bond O9-H···N10 2.17 Å, 3.16
5: C5-C6-C7-C8 -55°; C6-C7-C8-O9 -173°; C7-C8-O9-H31 -30°; C6-C7-N10-C11 -59°; C7-N10-C11-C12 83°; C2 on C3 axial; C7 on C6 equatorial; N10 on C11 axial; C19 on C11 equatorial; C17 on C16 axial; hydrogen bond O9-H···N10 2.13 Å, 4.93

**N#C[C@H]1CC[C@@H]([C@@H](CO)N[C@]23CCCC[C@@H]2CNC3)CC1**

1: C5-C6-C7-C8 -58°; C6-C7-C8-O9 87°; C7-C8-O9-H31 57°; C6-C7-N10-C11 156°; C7-N10-C11-C12 -63°; C2 on C3 equatorial; C7 on C6 axial; N10 on C11 axial; C19 on C11 equatorial; C17 on C16 equatorial; hydrogen bond O9-H···N18 1.96 Å, 0.00
2: C5-C6-C7-C8 171°; C6-C7-C8-O9 -75°; C7-C8-O9-H31 -67°; C6-C7-N10-C11 173°; C7-N10-C11-C12 -38°; C2 on C3 axial; C7 on C6 equatorial; N10 on C11 axial; C19 on C11 equatorial; C17 on C16 equatorial, 0.65
3: C5-C6-C7-C8 -69°; C6-C7-C8-O9 -57°; C7-C8-O9-H31 -172°; C6-C7-N10-C11 137°; C7-N10-C11-C12 -76°, 2.06
4: C5-C6-C7-C8 172°; C6-C7-C8-O9 61°; C7-C8-O9-H31 35°; C6-C7-N10-C11 168°; C7-N10-C11-C12 -33°; hydrogen bond O9-H···N10 2.24 Å, 2.54
5: C5-C6-C7-C8 172°; C6-C7-C8-O9 66°; C7-C8-O9-H31 42°; C6-C7-N10-C11 167°; C7-N10-C11-C12 -43°; hydrogen bond O9-H···N10 2.25 Å, 2.60